Computed enthalpies of homolysis (isolated molecules, 298.15 K, ±0.5 kcal/mol):

C=CC1COCO1:

{"bond": "C-C", "radicals_formed": "[CH]=C + [CH]1COCO1", "enthalpy_of_homolysis_kcal_per_mol": 97.2}
{"bond": "C-H", "radicals_formed": "[CH]=CC1COCO1 + [H]", "enthalpy_of_homolysis_kcal_per_mol": 111.6}
{"bond": "C-H", "radicals_formed": "C=[C]C1COCO1 + [H]", "enthalpy_of_homolysis_kcal_per_mol": 109.7}
{"bond": "C-H", "radicals_formed": "C=C[C]1COCO1 + [H]", "enthalpy_of_homolysis_kcal_per_mol": 80.1}
{"bond": "C-H", "radicals_formed": "C=CC1[CH]OCO1 + [H]", "enthalpy_of_homolysis_kcal_per_mol": 95.3}
{"bond": "C-H", "radicals_formed": "C=CC1CO[CH]O1 + [H]", "enthalpy_of_homolysis_kcal_per_mol": 93.9}

C=CCC1COCO1:

{"bond": "C-C", "radicals_formed": "[CH]=C + [CH2]C1COCO1", "enthalpy_of_homolysis_kcal_per_mol": 101.6}
{"bond": "C-C", "radicals_formed": "[CH2]C=C + [CH]1COCO1", "enthalpy_of_homolysis_kcal_per_mol": 72.8}
{"bond": "C-H", "radicals_formed": "[CH]=CCC1COCO1 + [H]", "enthalpy_of_homolysis_kcal_per_mol": 111.4}
{"bond": "C-H", "radicals_formed": "C=[C]CC1COCO1 + [H]", "enthalpy_of_homolysis_kcal_per_mol": 107.8}
{"bond": "C-H", "radicals_formed": "C=C[CH]C1COCO1 + [H]", "enthalpy_of_homolysis_kcal_per_mol": 86.9}
{"bond": "C-H", "radicals_formed": "C=CC[C]1COCO1 + [H]", "enthalpy_of_homolysis_kcal_per_mol": 95.0}
{"bond": "C-H", "radicals_formed": "C=CCC1[CH]OCO1 + [H]", "enthalpy_of_homolysis_kcal_per_mol": 95.4}
{"bond": "C-H", "radicals_formed": "C=CCC1CO[CH]O1 + [H]", "enthalpy_of_homolysis_kcal_per_mol": 93.5}

CC#CC1COCO1:

{"bond": "C-C", "radicals_formed": "[CH3] + [C]#CC1COCO1", "enthalpy_of_homolysis_kcal_per_mol": 125.8}
{"bond": "C-C", "radicals_formed": "[C]#CC + [CH]1COCO1", "enthalpy_of_homolysis_kcal_per_mol": 118.6}
{"bond": "C-H", "radicals_formed": "[CH2]C#CC1COCO1 + [H]", "enthalpy_of_homolysis_kcal_per_mol": 91.2}
{"bond": "C-H", "radicals_formed": "CC#C[C]1COCO1 + [H]", "enthalpy_of_homolysis_kcal_per_mol": 84.3}
{"bond": "C-H", "radicals_formed": "CC#CC1[CH]OCO1 + [H]", "enthalpy_of_homolysis_kcal_per_mol": 95.9}
{"bond": "C-H", "radicals_formed": "CC#CC1CO[CH]O1 + [H]", "enthalpy_of_homolysis_kcal_per_mol": 94.1}

CC(=O)CC1COCO1:

{"bond": "C-C", "radicals_formed": "[CH3] + O=[C]CC1COCO1", "enthalpy_of_homolysis_kcal_per_mol": 85.3}
{"bond": "C-C", "radicals_formed": "C[C]=O + [CH2]C1COCO1", "enthalpy_of_homolysis_kcal_per_mol": 85.1}
{"bond": "C-C", "radicals_formed": "[CH2]C(C)=O + [CH]1COCO1", "enthalpy_of_homolysis_kcal_per_mol": 82.2}
{"bond": "C-H", "radicals_formed": "[CH2]C(=O)CC1COCO1 + [H]", "enthalpy_of_homolysis_kcal_per_mol": 97.0}
{"bond": "C-H", "radicals_formed": "CC(=O)[CH]C1COCO1 + [H]", "enthalpy_of_homolysis_kcal_per_mol": 93.7}
{"bond": "C-H", "radicals_formed": "CC(=O)C[C]1COCO1 + [H]", "enthalpy_of_homolysis_kcal_per_mol": 94.9}
{"bond": "C-H", "radicals_formed": "CC(=O)CC1[CH]OCO1 + [H]", "enthalpy_of_homolysis_kcal_per_mol": 95.6}
{"bond": "C-H", "radicals_formed": "CC(=O)CC1CO[CH]O1 + [H]", "enthalpy_of_homolysis_kcal_per_mol": 93.8}

CC(=O)OC1COCO1:

{"bond": "C-C", "radicals_formed": "[CH3] + O=[C]OC1COCO1", "enthalpy_of_homolysis_kcal_per_mol": 94.2}
{"bond": "C-O", "radicals_formed": "C[C]=O + [O]C1COCO1", "enthalpy_of_homolysis_kcal_per_mol": 97.5}
{"bond": "C-O", "radicals_formed": "CC([O])=O + [CH]1COCO1", "enthalpy_of_homolysis_kcal_per_mol": 90.4}
{"bond": "C-H", "radicals_formed": "[CH2]C(=O)OC1COCO1 + [H]", "enthalpy_of_homolysis_kcal_per_mol": 98.5}
{"bond": "C-H", "radicals_formed": "CC(=O)O[C]1COCO1 + [H]", "enthalpy_of_homolysis_kcal_per_mol": 99.6}
{"bond": "C-H", "radicals_formed": "CC(=O)OC1[CH]OCO1 + [H]", "enthalpy_of_homolysis_kcal_per_mol": 95.5}
{"bond": "C-H", "radicals_formed": "CC(=O)OC1CO[CH]O1 + [H]", "enthalpy_of_homolysis_kcal_per_mol": 95.0}

CC1COCO1:

{"bond": "C-C", "radicals_formed": "[CH3] + [CH]1COCO1", "enthalpy_of_homolysis_kcal_per_mol": 87.8}
{"bond": "C-H", "radicals_formed": "[CH2]C1COCO1 + [H]", "enthalpy_of_homolysis_kcal_per_mol": 102.8}
{"bond": "C-H", "radicals_formed": "C[C]1COCO1 + [H]", "enthalpy_of_homolysis_kcal_per_mol": 94.3}
{"bond": "C-H", "radicals_formed": "CC1[CH]OCO1 + [H]", "enthalpy_of_homolysis_kcal_per_mol": 95.3}
{"bond": "C-H", "radicals_formed": "CC1CO[CH]O1 + [H]", "enthalpy_of_homolysis_kcal_per_mol": 93.7}

COC(=O)C1COCO1:

{"bond": "C-O", "radicals_formed": "[CH3] + [O]C(=O)C1COCO1", "enthalpy_of_homolysis_kcal_per_mol": 88.4}
{"bond": "C-O", "radicals_formed": "C[O] + O=[C]C1COCO1", "enthalpy_of_homolysis_kcal_per_mol": 99.9}
{"bond": "C-C", "radicals_formed": "CO[C]=O + [CH]1COCO1", "enthalpy_of_homolysis_kcal_per_mol": 87.2}
{"bond": "C-H", "radicals_formed": "[CH2]OC(=O)C1COCO1 + [H]", "enthalpy_of_homolysis_kcal_per_mol": 99.7}
{"bond": "C-H", "radicals_formed": "COC(=O)[C]1COCO1 + [H]", "enthalpy_of_homolysis_kcal_per_mol": 86.1}
{"bond": "C-H", "radicals_formed": "COC(=O)C1[CH]OCO1 + [H]", "enthalpy_of_homolysis_kcal_per_mol": 94.9}
{"bond": "C-H", "radicals_formed": "COC(=O)C1CO[CH]O1 + [H]", "enthalpy_of_homolysis_kcal_per_mol": 94.6}

CP(C)C1COCO1:

{"bond": "C-P", "radicals_formed": "[CH3] + C[P]C1COCO1", "enthalpy_of_homolysis_kcal_per_mol": 75.9}
{"bond": "C-P", "radicals_formed": "C[P]C + [CH]1COCO1", "enthalpy_of_homolysis_kcal_per_mol": 68.3}
{"bond": "C-H", "radicals_formed": "[CH2]P(C)C1COCO1 + [H]", "enthalpy_of_homolysis_kcal_per_mol": 98.4}
{"bond": "C-H", "radicals_formed": "CP(C)[C]1COCO1 + [H]", "enthalpy_of_homolysis_kcal_per_mol": 90.5}
{"bond": "C-H", "radicals_formed": "CP(C)C1[CH]OCO1 + [H]", "enthalpy_of_homolysis_kcal_per_mol": 94.2}
{"bond": "C-H", "radicals_formed": "CP(C)C1CO[CH]O1 + [H]", "enthalpy_of_homolysis_kcal_per_mol": 93.4}